Enthalpies of homolysis, computed (isolated molecules, 298.15 K, machine-learned potential, ±2 kJ/mol):

CC1CC(c2ccccc2)C(=O)O1:

| bond | radicals formed | enthalpy of homolysis (kJ/mol) |
| --- | --- | --- |
| C-H | CC1C[C](c2ccccc2)C(=O)O1 + [H] | 343 |
| C-C | [CH3] + O=C1O[CH]CC1c1ccccc1 | 378 |
| C-H | C[C]1CC(c2ccccc2)C(=O)O1 + [H] | 402 |
| C-C | CC1C[CH]C(=O)O1 + [c]1ccccc1 | 406 |
| C-H | CC1[CH]C(c2ccccc2)C(=O)O1 + [H] | 416 |
| C-H | [CH2]C1CC(c2ccccc2)C(=O)O1 + [H] | 431 |
| C-H | CC1CC(c2[c]cccc2)C(=O)O1 + [H] | 469 |
| C-H | CC1CC(c2c[c]ccc2)C(=O)O1 + [H] | 472 |
| C-H | CC1CC(c2cc[c]cc2)C(=O)O1 + [H] | 473 |

CCC1CC(C#N)C(=O)O1:

| bond | radicals formed | enthalpy of homolysis (kJ/mol) |
| --- | --- | --- |
| C-H | CCC1C[C](C#N)C(=O)O1 + [H] | 370 |
| C-C | [CH2]C + N#CC1C[CH]OC1=O | 378 |
| C-C | [CH3] + [CH2]C1CC(C#N)C(=O)O1 | 383 |
| C-H | CC[C]1CC(C#N)C(=O)O1 + [H] | 405 |
| C-H | C[CH]C1CC(C#N)C(=O)O1 + [H] | 418 |
| C-H | CCC1[CH]C(C#N)C(=O)O1 + [H] | 422 |
| C-H | [CH2]CC1CC(C#N)C(=O)O1 + [H] | 428 |
| C-C | CCC1C[CH]C(=O)O1 + [C]#N | 463 |

CCC1CC(C#N)OC1=O:

| bond | radicals formed | enthalpy of homolysis (kJ/mol) |
| --- | --- | --- |
| C-C | [CH2]C + N#CC1C[CH]C(=O)O1 | 358 |
| C-H | CCC1C[C](C#N)OC1=O + [H] | 371 |
| C-C | [CH3] + [CH2]C1CC(C#N)OC1=O | 380 |
| C-H | CC[C]1CC(C#N)OC1=O + [H] | 385 |
| C-H | C[CH]C1CC(C#N)OC1=O + [H] | 415 |
| C-H | CCC1[CH]C(C#N)OC1=O + [H] | 422 |
| C-H | [CH2]CC1CC(C#N)OC1=O + [H] | 425 |
| C-C | CCC1C[CH]OC1=O + [C]#N | 473 |

CCC1CC(C(=O)O)C(=O)O1:

| bond | radicals formed | enthalpy of homolysis (kJ/mol) |
| --- | --- | --- |
| C-C | CCC1C[CH]C(=O)O1 + O=[C]O | 362 |
| C-H | CCC1C[C](C(=O)O)C(=O)O1 + [H] | 377 |
| C-C | [CH2]C + O=C(O)C1C[CH]OC1=O | 380 |
| C-C | [CH3] + [CH2]C1CC(C(=O)O)C(=O)O1 | 383 |
| C-H | CC[C]1CC(C(=O)O)C(=O)O1 + [H] | 407 |
| C-H | C[CH]C1CC(C(=O)O)C(=O)O1 + [H] | 417 |
| C-H | CCC1[CH]C(C(=O)O)C(=O)O1 + [H] | 420 |
| C-H | [CH2]CC1CC(C(=O)O)C(=O)O1 + [H] | 428 |
| C-O | CCC1CC([C]=O)C(=O)O1 + [OH] | 467 |
| O-H | CCC1CC(C([O])=O)C(=O)O1 + [H] | 471 |

CCC1CC(C(=O)O)OC1=O:

| bond | radicals formed | enthalpy of homolysis (kJ/mol) |
| --- | --- | --- |
| C-C | [CH2]C + O=C1[CH]CC(C(=O)O)O1 | 353 |
| C-C | CCC1C[CH]OC1=O + O=[C]O | 365 |
| C-H | CCC1C[C](C(=O)O)OC1=O + [H] | 368 |
| C-C | [CH3] + [CH2]C1CC(C(=O)O)OC1=O | 380 |
| C-H | CC[C]1CC(C(=O)O)OC1=O + [H] | 380 |
| C-H | C[CH]C1CC(C(=O)O)OC1=O + [H] | 413 |
| C-H | CCC1[CH]C(C(=O)O)OC1=O + [H] | 416 |
| C-H | [CH2]CC1CC(C(=O)O)OC1=O + [H] | 423 |
| C-O | CCC1CC([C]=O)OC1=O + [OH] | 456 |
| O-H | CCC1CC(C([O])=O)OC1=O + [H] | 462 |

CCC1CC(C(=O)OC)C(=O)O1:

| bond | radicals formed | enthalpy of homolysis (kJ/mol) |
| --- | --- | --- |
| C-C | CCC1C[CH]C(=O)O1 + CO[C]=O | 362 |
| C-O | CCC1CC(C([O])=O)C(=O)O1 + [CH3] | 376 |
| C-C | [CH2]C + COC(=O)C1C[CH]OC1=O | 376 |
| C-C | [CH3] + [CH2]C1CC(C(=O)OC)C(=O)O1 | 383 |
| C-H | CCC1C[C](C(=O)OC)C(=O)O1 + [H] | 388 |
| C-H | CC[C]1CC(C(=O)OC)C(=O)O1 + [H] | 404 |
| C-H | C[CH]C1CC(C(=O)OC)C(=O)O1 + [H] | 418 |
| C-H | [CH2]OC(=O)C1CC(CC)OC1=O + [H] | 419 |
| C-H | CCC1[CH]C(C(=O)OC)C(=O)O1 + [H] | 420 |
| C-O | CCC1CC([C]=O)C(=O)O1 + C[O] | 426 |
| C-H | [CH2]CC1CC(C(=O)OC)C(=O)O1 + [H] | 427 |

CCC1CC(C(=O)OC)OC1=O:

| bond | radicals formed | enthalpy of homolysis (kJ/mol) |
| --- | --- | --- |
| C-C | [CH2]C + COC(=O)C1C[CH]C(=O)O1 | 357 |
| C-H | CCC1C[C](C(=O)OC)OC1=O + [H] | 372 |
| C-C | CCC1C[CH]OC1=O + CO[C]=O | 372 |
| C-O | CCC1CC(C([O])=O)OC1=O + [CH3] | 374 |
| C-C | [CH3] + [CH2]C1CC(C(=O)OC)OC1=O | 379 |
| C-H | CC[C]1CC(C(=O)OC)OC1=O + [H] | 387 |
| C-H | C[CH]C1CC(C(=O)OC)OC1=O + [H] | 414 |
| C-H | CCC1[CH]C(C(=O)OC)OC1=O + [H] | 418 |
| C-O | CCC1CC([C]=O)OC1=O + C[O] | 422 |
| C-H | [CH2]OC(=O)C1CC(CC)C(=O)O1 + [H] | 423 |
| C-H | [CH2]CC1CC(C(=O)OC)OC1=O + [H] | 426 |

CCC1CC(C(C)(C)C)C(=O)O1:

| bond | radicals formed | enthalpy of homolysis (kJ/mol) |
| --- | --- | --- |
| C-C | CCC1C[CH]C(=O)O1 + C[C](C)C | 342 |
| C-C | CCC1CC([C](C)C)C(=O)O1 + [CH3] | 363 |
| C-C | [CH2]C + CC(C)(C)C1C[CH]OC1=O | 374 |
| C-C | [CH3] + [CH2]C1CC(C(C)(C)C)C(=O)O1 | 382 |
| C-H | CCC1C[C](C(C)(C)C)C(=O)O1 + [H] | 384 |
| C-H | CC[C]1CC(C(C)(C)C)C(=O)O1 + [H] | 402 |
| C-H | CCC1[CH]C(C(C)(C)C)C(=O)O1 + [H] | 413 |
| C-H | C[CH]C1CC(C(C)(C)C)C(=O)O1 + [H] | 418 |
| C-H | [CH2]CC1CC(C(C)(C)C)C(=O)O1 + [H] | 426 |
| C-H | [CH2]C(C)(C)C1CC(CC)OC1=O + [H] | 427 |